Acidities (computed, isolated molecules, 298.15 K, ±2 kJ/mol)

C#CCOc1nncs1

ion formed: atom | deprotonation enthalpy (kJ/mol)
[C-]#CCOc1nncs1: C | 1521

O=COCCCC(=O)O

O=COCCCC(=O)[O-]: O | 1424
O=COCC[CH-]C(=O)O: C | 1505

O=Cc1ccncc1S

O=Cc1ccncc1[S-]: S | 1360

Sc1cc(Cl)on1

[S-]c1cc(Cl)on1: S | 1375

OCC(Br)CO

[O-]CC(Br)CO: O | 1465